# Computed effects of one substituent (gas phase, 298.15 K, ±0.6 kcal/mol)

## Bond dissociation enthalpy

substituent: molecule; product; bond dissociation enthalpy (kcal/mol)
- acetoxy: CC(=O)NCCOC(C)=O; CC(=O)N[CH]COC(C)=O + [H]; 90.5
- 2-oxopropyl: CC(=O)CCCNC(C)=O; CC(=O)CC[CH]NC(C)=O + [H]; 92.3
- chloro: CC(=O)NCCCl; CC(=O)N[CH]CCl + [H]; 92.7
- propargyl: C#CCCCNC(C)=O; C#CCC[CH]NC(C)=O + [H]; 92.9
- H: CCNC(C)=O; C[CH]NC(C)=O + [H]; 93.0
- methyl: CCCNC(C)=O; CC[CH]NC(C)=O + [H]; 93.4
- cyanomethyl: CC(=O)NCCCC#N; CC(=O)N[CH]CCC#N + [H]; 93.5
- 4-chlorophenyl: CC(=O)NCCc1ccc(Cl)cc1; CC(=O)N[CH]Cc1ccc(Cl)cc1 + [H]; 93.7
- vinyl: C=CCCNC(C)=O; C=CC[CH]NC(C)=O + [H]; 94.0
- ethynyl: C#CCCNC(C)=O; C#CC[CH]NC(C)=O + [H]; 94.1
- carboxy: CC(=O)NCCC(=O)O; CC(=O)N[CH]CC(=O)O + [H]; 94.1
- benzyl: CC(=O)NCCCc1ccccc1; CC(=O)N[CH]CCc1ccccc1 + [H]; 94.4

- methyl: CCC(=O)Nc1cccc(NC(C)=O)c1; CCC([NH])=O + CC(=O)Nc1c[c]ccc1; 110.5
- H: CC(=O)Nc1cccc(NC(C)=O)c1; CC([NH])=O + CC(=O)Nc1c[c]ccc1; 110.6
- ethyl: CCCC(=O)Nc1cccc(NC(C)=O)c1; CCCC([NH])=O + CC(=O)Nc1c[c]ccc1; 111.1
- hydroxy: CC(=O)Nc1cccc(NC(=O)CO)c1; CC(=O)Nc1c[c]ccc1 + [NH]C(=O)CO; 111.9
- acetoxy: CC(=O)Nc1cccc(NC(=O)COC(C)=O)c1; CC(=O)Nc1c[c]ccc1 + CC(=O)OCC([NH])=O; 112.5
- vinyl: C=CCC(=O)Nc1cccc(NC(C)=O)c1; C=CCC([NH])=O + CC(=O)Nc1c[c]ccc1; 112.8
- mercapto: CC(=O)Nc1cccc(NC(=O)CS)c1; CC(=O)Nc1c[c]ccc1 + [NH]C(=O)CS; 112.9
- methylthio: CSCC(=O)Nc1cccc(NC(C)=O)c1; CSCC([NH])=O + CC(=O)Nc1c[c]ccc1; 113.0
- formyl: CC(=O)Nc1cccc(NC(=O)CC=O)c1; CC(=O)Nc1c[c]ccc1 + [NH]C(=O)CC=O; 113.4
- nitro: CC(=O)Nc1cccc(NC(=O)C[N+](=O)[O-])c1; CC(=O)Nc1c[c]ccc1 + [NH]C(=O)C[N+](=O)[O-]; 113.8
- methoxy: COCC(=O)Nc1cccc(NC(C)=O)c1; COCC([NH])=O + CC(=O)Nc1c[c]ccc1; 115.0
- dimethylamino: CC(=O)Nc1cccc(NC(=O)CN(C)C)c1; CC(=O)Nc1c[c]ccc1 + CN(C)CC([NH])=O; 115.7

## Condensation of the acid with methylamine with CN

substituent: molecule; product; reaction enthalpy (kcal/mol)
- cyanomethyl: CC#CN(CC#N)C(=O)O; CC#CN(CC#N)C(=O)NC + O; -9.6
- 4-cyanophenyl: CC#CN(C(=O)O)c1ccc(C#N)cc1; CC#CN(C(=O)NC)c1ccc(C#N)cc1 + O; -9.4
- 2-furyl: CC#CN(C(=O)O)c1ccco1; CC#CN(C(=O)NC)c1ccco1 + O; -9.3
- H: CC#CNC(=O)O; CC#CNC(=O)NC + O; -8.4
- acetyl: CC#CN(C(C)=O)C(=O)O; CC#CN(C(C)=O)C(=O)NC + O; -8.2
- acetoxy: CC#CN(OC(C)=O)C(=O)O; CC#CN(OC(C)=O)C(=O)NC + O; -8.1